Computed proton affinities of COC(=O)c1cncc(C)c1 (isolated molecules, 298.15 K, ±0.5 kcal/mol):

ion formed: atom, proton affinity (kcal/mol)
COC(=O)c1c[nH+]cc(C)c1: N, 223.7
COC(=[OH+])c1cncc(C)c1: O, 199.0
C[OH+]C(=O)c1cncc(C)c1: O, 178.6